Computed isomers (isolated molecules, 298.15 K)

**C14H19N3O5S2 (±4 kJ/mol)**

isomer	relative enthalpy (kJ/mol)
CC(=O)[C@]12CCO[C@@H](S(=O)(=O)NC(=O)c3cscn3)C[C@H]1CCN2	0.0
O=C(O)c1nsc2c1N(/C=N/O)C[C@H](S(=O)(=O)C1CCCCC1)C2	77.9

**C13H12ClF3 (±1.1 kJ/mol)**

isomer	relative enthalpy (kJ/mol)
FC(F)(F)c1ccc([C@H]2C[C@H]2/C=C/CCl)cc1	0.0
FC(F)(F)c1ccc([C@H]2C[C@@H]2/C=C\CCl)cc1	1.3
FC(F)(F)c1ccc([C@H]2C[C@H]2/C=C\CCl)cc1	5.1
FC(F)(F)c1ccc([C@H]2C[C@@H]2/C=C/CCl)cc1	5.5

**C10H12N2O (±1 kJ/mol)**

isomer	relative enthalpy (kJ/mol)
Cc1ccc(CC(=O)/N=C\N)cc1	0.0
Cc1ccc(CC(=O)/N=C/N)cc1	5.3

**C8H17BN2O4 (±1 kJ/mol)**

isomer	relative enthalpy (kJ/mol)
CC(=O)O[C@H]1CC[C@](CB(O)O)(NN)C1	0.0
CC(=O)O[C@H]1CC[C@@](CB(O)O)(NN)C1	19.0